Computed bond strengths of O=S(=O)(O)OC1CCCC1Br (gas phase, 298.15 K, machine-learned potential, ±0.02 eV)

bond: radicals formed; bond dissociation enthalpy (eV)
- C-Br: O=S(=O)(O)OC1[CH]CCC1 + [Br]; 3.020
- O-S: O=[S](=O)O + [O]C1CCCC1Br; 3.641
- C-O: [O]S(=O)(=O)O + BrC1[CH]CCC1; 3.724
- O-S: O=[S](=O)OC1CCCC1Br + [OH]; 4.040
- C-H: O=S(=O)(O)OC1CC[CH]C1Br + [H]; 4.098
- C-H: O=S(=O)(O)O[C]1CCCC1Br + [H]; 4.105
- C-H: O=S(=O)(O)OC1CCC[C]1Br + [H]; 4.154
- C-H: O=S(=O)(O)OC1C[CH]CC1Br + [H]; 4.246
- C-H: O=S(=O)(O)OC1[CH]CCC1Br + [H]; 4.281
- O-H: [O]S(=O)(=O)OC1CCCC1Br + [H]; 4.737